Geometry (computed, isolated molecules, Å, at the energy minimum)

**C/N=C\CCC(=O)O, C5H9NO2**

17
C/N=C\CCC(=O)O C5H9NO2
O 0.1682 1.8155 -0.6242
H -2.0101 0.5327 -0.3903
H 2.1492 2.4444 -1.5354
C 0.1787 -0.5296 0.9693
C 1.2327 1.3187 -0.3645
C 1.4635 0.2189 0.6358
H -0.6027 0.1766 1.2353
H 0.5123 -2.1368 -0.4925
H -3.1715 -0.5367 -1.1916
C -2.3851 -0.4897 -0.4442
H -2.8209 -0.7572 0.5201
N -1.3380 -1.4363 -0.8136
H 1.8865 0.6881 1.5259
H 2.2308 -0.4506 0.2464
C -0.2415 -1.4141 -0.1751
H 0.3651 -1.1673 1.8361
O 2.3828 1.7233 -0.9374

Rotational constants (GHz): 3.713, 1.243, 1.077

**C/N=C/CCC(C)=O, C6H11NO**

19
C/N=C/CCC(C)=O C6H11NO
C -1.2640 -0.9299 0.5537
C 1.3068 -0.0602 -0.8850
H 2.0093 -0.1373 -1.7236
H 2.1374 -1.5334 0.3913
O -1.6136 -1.5164 -0.4470
H -0.0970 2.3533 -2.0631
H 0.8492 -2.1053 -0.6495
C 0.1471 -1.0676 1.0935
C 0.8527 2.1034 -1.5927
C -2.2006 -0.0597 1.3432
H -1.8489 0.9701 1.2749
H 0.1458 -1.9338 1.7609
H 0.3939 -0.1927 1.6929
H -3.2097 -0.1361 0.9505
C 1.1589 -1.2709 -0.0173
H 1.5889 1.8796 -2.3717
N 0.6467 1.0004 -0.6743
H 1.1800 2.9782 -1.0331
H -2.1828 -0.3417 2.3964

Rotational constants (GHz): 2.906, 1.380, 1.151

**C/N=C/CN(C)C, C5H12N2**

19
C/N=C/CN(C)C C5H12N2
C -0.4831 -0.0081 1.7541
N 0.0858 1.4687 -1.5306
N 0.0139 -1.0479 0.8689
C 0.8606 -1.9660 1.6081
H 1.1993 -2.7654 0.9513
C 0.7497 -0.4657 -0.2429
C -0.1661 0.2837 -1.1600
H -1.2226 3.0132 -1.9876
H -1.0507 -0.4645 2.5631
H 1.7450 -1.4671 2.0341
H -0.3410 2.3618 -3.3564
H 0.2918 -2.4076 2.4244
H -1.1404 0.6671 1.2096
H 1.2066 -1.2846 -0.8043
H 1.5515 0.2112 0.0863
H -1.0631 -0.2548 -1.4895
C -0.8591 2.0908 -2.4377
H 0.3326 0.5877 2.1917
H -1.7108 1.4474 -2.6826

Rotational constants (GHz): 7.187, 1.204, 1.101

**C/N=C/CNC(C)=O, C5H10N2O**

18
C/N=C/CNC(C)=O C5H10N2O
H -0.7406 2.5158 -1.5570
H -1.2633 -0.6761 1.5159
H 3.4772 -1.4142 -0.2764
O -2.9955 0.5501 -0.1910
H 0.7493 -2.2128 1.4130
H 3.5333 -0.4423 1.1838
H -2.2877 2.0926 -2.3156
C -0.7566 -0.8400 0.5611
C -1.9110 0.9843 -0.5455
C -1.7758 2.2415 -1.3676
N -0.7536 0.3611 -0.2256
H -2.2761 3.0520 -0.8435
C 0.6424 -1.3034 0.8131
H 0.1460 0.7161 -0.5031
C 2.9596 -1.2027 0.6573
H 2.9269 -2.1128 1.2640
H -1.3172 -1.6339 0.0598
N 1.6427 -0.6754 0.3572

Rotational constants (GHz): 5.332, 0.904, 0.784